## Conformers, calculated (isolated molecules, atoms numbered as in the SMILES, hydrogens last, machine-learned potential, ±0.004 eV)

### CC/C=C\C(C=O)C=O

{"conformer": "1", "shape": "C1-C2-C3-C4 -116°; C3-C4-C5-C6 -171°; C4-C5-C6-O7 -4°; C4-C5-C8-O9 -153°", "relative_energy_ev": 0.000}
{"conformer": "2", "shape": "C1-C2-C3-C4 -117°; C3-C4-C5-C6 -61°; C4-C5-C6-O7 -179°; C4-C5-C8-O9 7°", "relative_energy_ev": 0.018}
{"conformer": "3", "shape": "C1-C2-C3-C4 -119°; C3-C4-C5-C6 -153°; C4-C5-C6-O7 3°; C4-C5-C8-O9 119°", "relative_energy_ev": 0.020}
{"conformer": "4", "shape": "C1-C2-C3-C4 -118°; C3-C4-C5-C6 -75°; C4-C5-C6-O7 -114°; C4-C5-C8-O9 -134°", "relative_energy_ev": 0.034}

### CC/C=C/[C@H](C=O)CF

{"conformer": "1", "shape": "C1-C2-C3-C4 116°; C3-C4-C5-C6 -113°; C4-C5-C6-O7 -118°; C4-C5-C8-F9 -64°", "relative_energy_ev": 0.000}
{"conformer": "2", "shape": "C1-C2-C3-C4 -2°; C3-C4-C5-C6 -112°; C4-C5-C6-O7 -117°; C4-C5-C8-F9 -64°", "relative_energy_ev": 0.003}
{"conformer": "3", "shape": "C1-C2-C3-C4 -1°; C3-C4-C5-C6 29°; C4-C5-C6-O7 -104°; C4-C5-C8-F9 -166°", "relative_energy_ev": 0.023}
{"conformer": "4", "shape": "C1-C2-C3-C4 -1°; C3-C4-C5-C6 -107°; C4-C5-C6-O7 -144°; C4-C5-C8-F9 55°", "relative_energy_ev": 0.028}
{"conformer": "5", "shape": "C1-C2-C3-C4 -119°; C3-C4-C5-C6 -111°; C4-C5-C6-O7 142°; C4-C5-C8-F9 62°", "relative_energy_ev": 0.041}

### CC/C=C\[C@H](C=O)CF

{"conformer": "1", "shape": "C1-C2-C3-C4 -111°; C3-C4-C5-C6 -110°; C4-C5-C6-O7 -117°; C4-C5-C8-F9 -65°", "relative_energy_ev": 0.000}
{"conformer": "2", "shape": "C1-C2-C3-C4 115°; C3-C4-C5-C6 -76°; C4-C5-C6-O7 117°; C4-C5-C8-F9 60°", "relative_energy_ev": 0.021}
{"conformer": "3", "shape": "C1-C2-C3-C4 -114°; C3-C4-C5-C6 -80°; C4-C5-C6-O7 121°; C4-C5-C8-F9 61°", "relative_energy_ev": 0.029}
{"conformer": "4", "shape": "C1-C2-C3-C4 119°; C3-C4-C5-C6 45°; C4-C5-C6-O7 -152°; C4-C5-C8-F9 59°", "relative_energy_ev": 0.040}
{"conformer": "5", "shape": "C1-C2-C3-C4 -115°; C3-C4-C5-C6 51°; C4-C5-C6-O7 -134°; C4-C5-C8-F9 -62°", "relative_energy_ev": 0.046}

### CC/C=C\[C@H](C=O)CO

{"conformer": "1", "shape": "C1-C2-C3-C4 115°; C3-C4-C5-C6 -108°; C4-C5-C6-O7 -121°; C4-C5-C8-O9 -178°; C5-C8-O9-H21 -68°; hydrogen bond O9-H···O7 2.18 Å", "relative_energy_ev": 0.000}
{"conformer": "2", "shape": "C1-C2-C3-C4 -109°; C3-C4-C5-C6 -109°; C4-C5-C6-O7 -122°; C4-C5-C8-O9 -178°; C5-C8-O9-H21 -68°; hydrogen bond O9-H···O7 2.18 Å", "relative_energy_ev": 0.001}
{"conformer": "3", "shape": "C1-C2-C3-C4 -116°; C3-C4-C5-C6 -89°; C4-C5-C6-O7 -119°; C4-C5-C8-O9 59°; C5-C8-O9-H21 68°; hydrogen bond O9-H···O7 2.17 Å", "relative_energy_ev": 0.002}
{"conformer": "4", "shape": "C1-C2-C3-C4 116°; C3-C4-C5-C6 54°; C4-C5-C6-O7 -135°; C4-C5-C8-O9 -170°; C5-C8-O9-H21 -66°; hydrogen bond O9-H···O7 2.15 Å", "relative_energy_ev": 0.020}
{"conformer": "5", "shape": "C1-C2-C3-C4 -114°; C3-C4-C5-C6 -125°; C4-C5-C6-O7 -119°; C4-C5-C8-O9 -64°; C5-C8-O9-H21 56°", "relative_energy_ev": 0.068}